## Enthalpies of homolysis, calculated (gas phase, 298.15 K, machine-learned potential, ±0.02 eV)

### c1cc2ccsc2nn1

| bond | radicals formed | enthalpy of homolysis (eV) |
| --- | --- | --- |
| C-H | [c]1cc2ccsc2nn1 + [H] | 4.772 |
| C-H | [c]1cnnc2sccc12 + [H] | 4.832 |
| C-H | [c]1csc2nnccc12 + [H] | 5.023 |
| C-H | [c]1cc2ccnnc2s1 + [H] | 5.063 |

### c1cc2cn[nH]c2nn1

| bond | radicals formed | enthalpy of homolysis (eV) |
| --- | --- | --- |
| C-H | [c]1cc2cn[nH]c2nn1 + [H] | 4.797 |
| C-H | [c]1cnnc2[nH]ncc12 + [H] | 4.850 |
| C-H | [c]1n[nH]c2nnccc12 + [H] | 5.079 |
| N-H | C1=N[N]c2nnccc21 + [H] | 4.561 |

### c1cc2cnncc2[nH]1

| bond | radicals formed | enthalpy of homolysis (eV) |
| --- | --- | --- |
| C-H | [c]1cc2cnncc2[nH]1 + [H] | 5.179 |
| C-H | [c]1c[nH]c2cnncc12 + [H] | 5.222 |
| C-H | [c]1nncc2[nH]ccc12 + [H] | 4.670 |
| C-H | [c]1nncc2cc[nH]c12 + [H] | 4.637 |
| N-H | C1=Cc2cnncc2[N]1 + [H] | 4.234 |

### c1cc2cnncc2nc1SCC1CCCC1

| bond | radicals formed | enthalpy of homolysis (eV) |
| --- | --- | --- |
| C-S | [c]1ccc2cnncc2n1 + [S]CC1CCCC1 | 3.776 |
| C-S | [S]c1ccc2cnncc2n1 + [CH2]C1CCCC1 | 3.395 |
| C-C | [CH2]Sc1ccc2cnncc2n1 + [CH]1CCCC1 | 3.499 |
| C-H | [c]1cc2cnncc2nc1SCC1CCCC1 + [H] | 4.925 |
| C-H | [c]1cc(SCC2CCCC2)nc2cnncc12 + [H] | 4.902 |
| C-H | [c]1nncc2nc(SCC3CCCC3)ccc12 + [H] | 4.638 |
| C-H | [c]1nncc2ccc(SCC3CCCC3)nc12 + [H] | 4.696 |
| C-H | [CH](Sc1ccc2cnncc2n1)C1CCCC1 + [H] | 4.083 |
| C-H | c1cc2cnncc2nc1SC[C]1CCCC1 + [H] | 4.043 |
| C-H | [CH]1CCCC1CSc1ccc2cnncc2n1 + [H] | 4.179 |
| C-H | [CH]1CCC(CSc2ccc3cnncc3n2)C1 + [H] | 4.169 |

### c1cc2cnncc2o1

| bond | radicals formed | enthalpy of homolysis (eV) |
| --- | --- | --- |
| C-H | [c]1cc2cnncc2o1 + [H] | 5.208 |
| C-H | [c]1coc2cnncc12 + [H] | 5.240 |
| C-H | [c]1nncc2occc12 + [H] | 4.701 |
| C-H | [c]1nncc2ccoc12 + [H] | 4.721 |

### c1cc2cnoc2cn1

| bond | radicals formed | enthalpy of homolysis (eV) |
| --- | --- | --- |
| C-H | [c]1cc2cnoc2cn1 + [H] | 4.730 |
| C-H | [c]1cncc2oncc12 + [H] | 4.949 |
| C-H | [c]1noc2cnccc12 + [H] | 5.078 |
| C-H | [c]1nccc2cnoc12 + [H] | 4.680 |

### c1cc2cnsc2cn1

| bond | radicals formed | enthalpy of homolysis (eV) |
| --- | --- | --- |
| C-H | [c]1cc2cnsc2cn1 + [H] | 4.730 |
| C-H | [c]1cncc2sncc12 + [H] | 4.933 |
| C-H | [c]1nsc2cnccc12 + [H] | 4.790 |
| C-H | [c]1nccc2cnsc12 + [H] | 4.637 |

### c1cc2conc2cn1

| bond | radicals formed | enthalpy of homolysis (eV) |
| --- | --- | --- |
| C-H | [c]1cc2conc2cn1 + [H] | 4.781 |
| C-H | [c]1cncc2nocc12 + [H] | 4.934 |
| C-H | [c]1onc2cnccc12 + [H] | 5.177 |
| C-H | [c]1nccc2conc12 + [H] | 4.616 |